Bonds broken and formed (computed, gas phase, 298.15 K, bond dissociation enthalpies in kcal/mol, from a machine-learned potential, ±0.5 kcal/mol)

C=C(C)C(=N)CC(N)=O + ammonia, N → C=C(C)N + N=CCC(N)=O: ΔH 9.0 kcal/mol
  broken: C-C in C=C(C)C(=N)CC(N)=O 98.7, N-H in ammonia, N 107.2
  formed: C-N in C=C(C)N 101.0, C-H in N=CCC(N)=O 95.9